Binding of pairs of molecules (computed, gas phase, best geometry found, against the relaxed molecules far apart, ±0.1 kcal/mol):

pair,energy gained on contact (kcal/mol)
C=C([SiH3])/C=C/Cl with methylamine (CN),4.8
O/C=C(/O)CO with hydrogen cyanide (C#N),6.4
N#CCCCN with ethanol (CCO),8.0